**Car of single atoms of C, Cl and Mg, C4Cl4Mg18, calculated**

Start (Å):
Mg (-7.63, -0.06, 0.03); Mg (-5.37, -0.14, 0.01); Mg (-3.02, -0.04, 0.05); Mg (-0.90, 0.08, -0.04); Mg (1.30, 0.03, -0.09); Mg (3.74, 0.01, -0.08); Mg (5.76, 0.09, 0.05); Mg (7.58, 0.42, 0.00); Mg (7.62, 2.67, -0.10); Mg (5.61, 3.05, 0.00); Mg (3.51, 3.26, 0.14); Mg (2.62, 5.30, 0.00); Mg (0.91, 6.01, 0.04); Mg (-1.37, 6.09, -0.05); Mg (-3.30, 5.59, 0.05); Mg (-4.24, 3.53, -0.06); Mg (-6.08, 2.96, 0.05); Mg (-7.69, 2.29, 0.08); C (-2.40, -2.25, 0.06); C (-6.74, -2.30, 0.12); C (-5.67, -4.17, 0.02); C (-3.45, -4.17, 0.05); Cl (6.73, -2.27, 0.03); Cl (2.38, -2.23, -0.00); Cl (3.48, -4.08, -0.02); Cl (5.59, -4.08, -0.00)

Relaxed: C4Cl4Mg17 and Mg
Energy released: 1474 kcal/mol, ±2%

Heated to 2200 K, 1.5 ps at each temperature: C4Cl4Mg13 and 5 Mg

---

**Cube of single atoms of C and F, C8F10**

Start (Å):
C (1.42, 0.05, 0.00); C (2.81, 0.09, 0.13); F (2.96, 1.34, 0.04); C (2.88, 2.53, -0.10); F (1.68, 2.87, 0.02); C (0.48, 2.85, 0.01); C (-0.08, 2.05, 0.02); F (-0.04, 0.03, 2.22); C (1.95, 0.02, 3.01); C (2.96, 0.42, 2.91); F (2.88, 1.92, 2.92); F (2.65, 2.97, 2.89); F (1.24, 2.91, 2.95); F (0.03, 2.79, 2.92); F (0.06, 1.46, 2.94); C (2.86, 0.05, 1.49); F (2.97, 2.91, 1.51); F (-0.05, 2.95, 1.53)

Relaxed: C5, C2F2, CF2 (difluorocarbene) and 3 F2 (fluorine)
Energy released: 6199 kJ/mol, ±2%

---

**Spiral of single atoms of Be and O, Be14O15**

Start (Å):
O (-0.36, 0.94, 0.02); Be (-1.63, -0.04, 0.05); O (-1.36, -1.79, 0.03); Be (0.14, -2.63, 0.03); O (1.72, -2.35, 0.03); Be (3.13, -0.99, 0.07); O (3.44, 0.73, 0.01); Be (2.93, 2.36, -0.09); O (1.66, 3.63, 0.02); Be (0.04, 4.22, -0.06); O (-1.77, 4.19, -0.01); Be (-3.23, 3.35, -0.00); O (-4.30, 1.93, -0.04); Be (-5.03, 0.34, -0.02); O (-4.96, -1.37, -0.07); Be (-4.50, -3.06, 0.02); O (-3.44, -4.36, -0.03); Be (-2.03, -5.39, -0.03); O (-0.18, -5.77, 0.07); Be (1.44, -5.89, 0.07); O (3.27, -5.38, 0.12); Be (4.63, -4.28, -0.00); O (5.77, -3.09, -0.01); Be (6.53, -1.53, 0.10); O (6.70, 0.26, 0.06); Be (6.62, 1.95, 0.06); O (6.04, 3.71, 0.09); Be (5.00, 5.12, 0.03); O (3.67, 6.37, 0.03)

Relaxed: Be14O15
Energy released: 40.6 eV, ±2%

Relaxed positions (Å):
O (-0.18, 1.58, 1.01); Be (-1.04, 0.34, 0.83); O (-1.20, -1.14, 0.67); Be (-0.10, -2.15, 0.56); O (1.42, -2.00, 0.54); Be (2.68, -1.22, 0.33); O (3.19, 0.20, 0.18); Be (3.09, 1.68, 0.02); O (2.05, 2.82, 0.02); Be (0.61, 2.70, 0.32); O (-0.79, 3.39, -0.02); Be (-1.61, 2.13, 0.21); O (-2.39, 0.88, 0.17); Be (-2.64, -0.67, 0.01); O (-3.66, -1.56, -0.52); Be (-3.47, -2.96, -0.57); O (-2.83, -4.26, -0.49); Be (-1.47, -4.24, -0.11); O (-0.18, -3.71, 0.28); Be (1.39, -3.59, 0.23); O (2.61, -4.35, -0.07); Be (3.65, -3.39, -0.11); O (4.06, -2.00, 0.00); Be (4.60, -0.55, -0.18); O (5.79, 0.22, -0.58); Be (5.40, 1.58, -0.60); O (4.35, 2.56, -0.42); Be (3.28, 3.71, -0.43); O (3.37, 5.16, -0.75)

---

**Spring of single atoms of H and N, H12N12**

Start (Å):
H (1.18, 0.88, 0.17); N (0.45, 1.40, 0.42); H (-0.56, 1.38, 0.61); N (-1.19, 0.73, 0.87); H (-1.44, -0.20, 1.05); N (-1.04, -0.94, 1.15); H (-0.25, -1.47, 1.43); N (0.71, -1.27, 1.61); H (1.18, -0.73, 1.76); N (1.61, 0.28, 2.03); H (1.05, 1.14, 2.30); N (0.13, 1.47, 2.50); H (-0.75, 1.17, 2.58); N (-1.43, 0.50, 2.72); H (-1.39, -0.45, 3.04); N (-0.93, -1.10, 3.19); H (-0.06, -1.48, 3.31); N (0.94, -1.22, 3.58); H (1.37, -0.34, 3.87); N (1.39, 0.49, 3.94); H (0.83, 1.12, 4.23); N (-0.09, 1.58, 4.43); H (-0.90, 1.14, 4.60); N (-1.47, 0.35, 4.83)

Relaxed: H4N3, 3 H2N2, H2N and N2
Energy released: 7265 kJ/mol, ±2%

Relaxed positions (Å):
H 1.31 3.25 -0.09
N 0.87 3.17 0.83
H 0.51 2.21 0.89
N -0.73 0.62 1.74
H -0.81 -0.31 1.32
N -2.25 -2.85 1.90
H -1.63 -3.67 1.98
N 1.47 -2.97 1.91
H 1.95 -2.06 1.83
N 3.04 0.15 2.74
H -0.67 3.60 2.37
N -0.66 3.18 3.32
H -1.57 1.39 3.38
N -1.32 0.46 3.03
H -2.11 -0.20 3.04
N -2.29 -2.23 2.98
H -1.70 -2.67 3.70
N 0.59 -2.93 2.80
H 0.52 -1.99 3.23
N 3.06 1.25 2.74
H 1.17 3.43 3.04
N 0.50 3.07 3.74
H 0.34 0.66 4.00
N -0.25 -0.14 3.76

Heated to 2200 K, 1.5 ps at each temperature: 2 H3N2, 3 H2N2 and N2 (nitrogen)

---

**Stick-man of single atoms of Al and O, Al10O10**

Start (Å):
O (1.92, -0.01, -0.01); Al (1.01, 1.64, -0.08); O (-1.03, 1.62, 0.02); Al (-1.90, -0.02, -0.01); O (-0.80, -1.58, 0.14); Al (0.88, -1.62, -0.03); O (-0.01, -3.82, 0.12); Al (-0.17, -5.68, 0.03); O (-0.00, -7.66, -0.08); Al (-4.40, -0.87, 0.10); O (-2.75, -1.97, 0.01); Al (-1.07, -3.01, 0.04); O (2.38, -3.15, 0.05); Al (4.38, -2.52, 0.05); O (-3.14, -12.58, -0.08); Al (-2.31, -11.04, 0.06); O (-1.38, -9.70, -0.02); Al (1.31, -9.60, -0.09); O (2.20, -11.07, -0.03); Al (3.19, -12.62, -0.09)

Relaxed: Al10O10
Energy released: 24.5 eV, ±2%

---

**Table of single atoms of H and Li, H4Li18**

Start (Å):
Li -3.02 -1.93 0.01
Li -1.52 -1.98 -0.03
Li -0.13 -2.06 -0.05
Li 1.22 -2.07 0.04
Li 2.76 -1.96 0.01
Li 3.01 -0.84 -0.06
Li 3.09 0.55 -0.06
Li 2.95 2.01 0.07
Li 1.59 2.03 0.04
Li 0.24 2.08 -0.01
Li -1.31 1.93 0.01
Li -2.76 1.98 0.01
Li -2.97 0.77 0.02
Li -3.07 -0.55 0.02
H -3.09 -1.99 -1.54
H -2.96 -1.84 -2.95
Li -2.99 2.06 -1.55
Li -3.03 2.13 -3.04
H 2.98 -2.02 -1.54
H 2.97 -1.99 -2.93
Li 3.11 2.01 -1.59
Li 2.98 2.02 -2.94

Relaxed: Li18 and 2 H2 (hydrogen)
Energy released: 5433 kJ/mol, ±2%

Relaxed positions (Å):
Li (-3.96, -1.69, 0.84); Li (-1.05, -1.34, 0.51); Li (0.07, 0.69, 2.55); Li (1.85, -1.92, 1.76); Li (4.80, -2.54, 1.18); Li (2.89, -1.47, -1.01); Li (3.63, 0.38, 1.19); Li (1.63, 2.89, 1.00); Li (1.13, 0.23, 0.19); Li (-0.09, 4.59, -1.26); Li (-0.85, 2.02, -0.48); Li (-1.33, 3.77, 1.52); Li (-2.90, 1.13, 1.34); Li (-2.99, 0.27, -1.39); H (-4.13, -3.44, -4.36); H (-4.42, -3.26, -5.02); Li (-3.17, 3.52, -0.89); Li (-1.30, 2.37, -3.04); H (3.71, -3.75, -4.18); H (4.25, -3.41, -4.55); Li (2.16, 1.76, -1.71); Li (0.10, -0.46, -2.24)

Heated to 2200 K, 1.5 ps at each temperature: Li10, Li3, 2 Li2, 2 H2 (hydrogen) and Li